Computed tautomers (isolated molecules, 298.15 K, ±0.02 eV):

tautomer A,tautomer B,ΔH (A to B) (eV),ΔG (A to B) (eV),B at equilibrium (%)
NC(Cc1ccccc1)NC(=O)c1ccccc1,NC(Cc1ccccc1)N=C(O)c1ccccc1,0.432,0.454,<1
CCc1cccc(S(=O)(=O)NCC(=O)O)c1,CCc1cccc(S(=O)(=O)NC=C(O)O)c1,0.854,0.868,<1
CS(=O)CN(C=O)CCC(=O)O,CS(=O)CN(C=O)CC=C(O)O,0.834,0.883,<1
COc1nnc(NN)s1,COc1n[nH]c(=NN)s1,0.129,0.105,2
COCC(=O)N(C)CCl,COC=C(O)N(C)CCl,0.840,0.862,<1
CC(=O)Oc1ccnc(F)n1,C=C(O)Oc1ccnc(F)n1,0.876,0.916,<1